Relaxed molecules, computed positions (Å). Atoms in the order of the SMILES, hydrogens last

# C[Si](C)(C)CBCCO

{"atoms": ["C", "Si", "C", "C", "C", "B", "C", "C", "O", "H", "H", "H", "H", "H", "H", "H", "H", "H", "H", "H", "H", "H", "H", "H", "H", "H"],
 "positions": [[1.349, -1.362, -0.529], [-0.469, -1.317, -0.117], [-1.435, -0.66, -1.573], [-1.055, -3.043, 0.302], [-0.765, -0.223, 1.407], [-0.524, 1.244, 1.024], [0.873, 1.955, 1.15], [1.151, 2.888, -0.008], [1.114, 2.09, -1.194], [1.532, -2.049, -1.357], [1.941, -1.703, 0.322], [1.706, -0.375, -0.824], [-1.087, 0.339, -1.84], [-1.312, -1.306, -2.443], [-2.501, -0.599, -1.349], [-2.119, -3.053, 0.541], [-0.514, -3.446, 1.159], [-0.895, -3.718, -0.541], [-1.793, -0.437, 1.705], [-0.072, -0.609, 2.16], [-1.43, 1.895, 0.582], [0.833, 2.549, 2.073], [1.698, 1.249, 1.273], [2.127, 3.373, 0.084], [0.381, 3.662, -0.054], [1.266, 2.657, -1.95]]}

Bonds of each atom but hydrogen, with their lengths:
C1: Si2 1.865, H10 1.091, H11 1.091, H12 1.090
Si2: C1 1.865, C3 1.867, C4 1.870, C5 1.899
C3: Si2 1.867, H13 1.091, H14 1.091, H15 1.091
C4: Si2 1.870, H16 1.091, H17 1.091, H18 1.092
C5: Si2 1.899, B6 1.535, H19 1.092, H20 1.094
B6: C5 1.535, C7 1.573, H21 1.200
C7: B6 1.573, C8 1.513, H22 1.098, H23 1.093
C8: C7 1.513, O9 1.430, H24 1.094, H25 1.093
O9: C8 1.430, H26 0.957

Angles: C1–Si2–C3 110°, C1–Si2–C4 109°, C1–Si2–C5 110°, C3–Si2–C4 110°, C3–Si2–C5 110°, C4–Si2–C5 108°, Si2–C5–B6 109°, C5–B6–C7 123°, B6–C7–C8 112°, C7–C8–O9 107°

# C(=C/C1CCC1)/C=C/c1ccco1

{"atoms": ["C", "C", "C", "C", "C", "C", "C", "C", "C", "C", "C", "C", "O", "H", "H", "H", "H", "H", "H", "H", "H", "H", "H", "H", "H", "H", "H"],
 "positions": [[-1.545, 0.014, 0.681], [-1.086, 0.917, 1.568], [0.296, 1.442, 1.687], [0.917, 1.57, 3.103], [1.573, 2.891, 2.653], [0.513, 2.973, 1.537], [-0.77, -0.639, -0.352], [-1.321, -1.509, -1.22], [-0.616, -2.18, -2.279], [-1.038, -3.055, -3.239], [0.108, -3.378, -4.027], [1.139, -2.681, -3.49], [0.721, -1.945, -2.425], [-2.595, -0.253, 0.723], [-1.799, 1.331, 2.276], [0.989, 0.914, 1.033], [0.135, 1.752, 3.841], [1.554, 0.76, 3.452], [1.623, 3.707, 3.371], [2.566, 2.718, 2.242], [0.808, 3.346, 0.558], [-0.372, 3.514, 1.873], [0.285, -0.417, -0.439], [-2.378, -1.74, -1.154], [-2.045, -3.413, -3.361], [0.159, -4.038, -4.875], [2.181, -2.601, -3.735]]}

Bonds of each atom but hydrogen, with their lengths:
C1: C2 1.346, C7 1.447, H14 1.084
C2: C1 1.346, C3 1.483, H15 1.087
C3: C2 1.483, C4 1.551, C6 1.554, H16 1.089
C4: C3 1.551, C5 1.542, H17 1.091, H18 1.088
C5: C4 1.542, C6 1.541, H19 1.088, H20 1.089
C6: C3 1.554, C5 1.541, H21 1.088, H22 1.090
C7: C1 1.447, C8 1.347, H23 1.082
C8: C7 1.347, C9 1.438, H24 1.084
C9: C8 1.438, C10 1.366, O13 1.365
C10: C9 1.366, C11 1.428, H25 1.076
C11: C10 1.428, C12 1.355, H26 1.076
C12: C11 1.355, O13 1.360, H27 1.073
O13: C9 1.365, C12 1.360

Double bonds: C1=C2, C7=C8
Aromatic bonds: C9:C10, C9:O13, C10:C11, C11:C12, C12:O13

Angles: C2–C1–C7 126°, C1–C2–C3 127°, C2–C3–C4 118°, C2–C3–C6 118°, C4–C3–C6 87°, C3–C4–C5 89°, C4–C5–C6 88°, C3–C6–C5 88°, C1–C7–C8 122°, C7–C8–C9 125°, C8–C9–C10 132°, C8–C9–O13 119°, C10–C9–O13 110°, C9–C10–C11 107°, C10–C11–C12 106°, C11–C12–O13 111°, C9–O13–C12 107°

# C#CC[C@H]1C(=O)OC[C@H]1F

{"atoms": ["C", "C", "C", "C", "C", "O", "O", "C", "C", "F", "H", "H", "H", "H", "H", "H", "H"],
 "positions": [[2.539, 2.016, -0.761], [1.38, 1.818, -0.499], [-0.012, 1.532, -0.166], [-0.162, 0.152, 0.459], [-1.576, -0.134, 0.937], [-2.369, 0.64, 1.383], [-1.835, -1.458, 0.797], [-0.704, -2.125, 0.218], [0.126, -1.036, -0.434], [-0.376, -0.791, -1.704], [3.555, 2.21, -1.004], [-0.626, 1.592, -1.063], [-0.393, 2.271, 0.538], [0.484, 0.074, 1.339], [-1.069, -2.847, -0.506], [-0.145, -2.631, 1.005], [1.179, -1.282, -0.537]]}

Bonds of each atom but hydrogen, with their lengths:
C1: C2 1.205, H11 1.063
C2: C1 1.205, C3 1.460
C3: C2 1.460, C4 1.522, H12 1.089, H13 1.089
C4: C3 1.522, C5 1.520, C9 1.514, H14 1.094
C5: C4 1.520, O6 1.195, O7 1.356
O6: C5 1.195
O7: C5 1.356, C8 1.435
C8: O7 1.435, C9 1.517, H15 1.086, H16 1.090
C9: C4 1.514, C8 1.517, F10 1.387, H17 1.086
F10: C9 1.387

Double bond: C5=O6
Triple bond: C1#C2

Angles: C1–C2–C3 178°, C2–C3–C4 111°, C3–C4–C5 113°, C3–C4–C9 117°, C5–C4–C9 102°, C4–C5–O6 128°, C4–C5–O7 109°, O6–C5–O7 123°, C5–O7–C8 110°, O7–C8–C9 106°, C4–C9–C8 102°, C4–C9–F10 109°, C8–C9–F10 109°

# NC/C=C\C=C/CO

{"atoms": ["N", "C", "C", "C", "C", "C", "C", "O", "H", "H", "H", "H", "H", "H", "H", "H", "H", "H", "H"],
 "positions": [[1.44, -0.994, -3.022], [0.15, -0.958, -2.327], [-0.002, 0.368, -1.655], [-0.234, 0.599, -0.353], [-0.381, -0.414, 0.682], [-0.644, -0.187, 1.98], [-0.831, 1.142, 2.636], [0.142, 1.358, 3.655], [1.543, -1.861, -3.533], [2.193, -0.956, -2.348], [0.011, -1.778, -1.618], [-0.629, -1.057, -3.086], [0.115, 1.22, -2.315], [-0.31, 1.633, -0.044], [-0.258, -1.445, 0.378], [-0.703, -1.037, 2.649], [-0.816, 1.958, 1.912], [-1.792, 1.176, 3.149], [1.006, 1.231, 3.257]]}

Bonds of each atom but hydrogen, with their lengths:
N1: C2 1.466, H9 1.012, H10 1.011
C2: N1 1.466, C3 1.494, H11 1.093, H12 1.092
C3: C2 1.494, C4 1.343, H13 1.084
C4: C3 1.343, C5 1.456, H14 1.082
C5: C4 1.456, C6 1.344, H15 1.082
C6: C5 1.344, C7 1.494, H16 1.083
C7: C6 1.494, O8 1.425, H17 1.091, H18 1.090
O8: C7 1.425, H19 0.960

Double bonds: C3=C4, C5=C6

Angles: N1–C2–C3 109°, C2–C3–C4 127°, C3–C4–C5 126°, C4–C5–C6 126°, C5–C6–C7 127°, C6–C7–O8 111°

# C#C[C@H]1C[C@@H]1[S@](C)=O

{"atoms": ["C", "C", "C", "C", "C", "S", "C", "O", "H", "H", "H", "H", "H", "H", "H", "H"],
 "positions": [[-1.524, -3.319, -0.327], [-1.34, -2.156, -0.067], [-1.1, -0.772, 0.241], [0.06, -0.384, 1.127], [0.12, -0.106, -0.34], [-0.11, 1.582, -0.887], [1.566, 2.121, -0.539], [-0.98, 2.224, 0.129], [-1.696, -4.341, -0.555], [-1.971, -0.139, 0.336], [-0.119, 0.464, 1.772], [0.687, -1.173, 1.511], [0.763, -0.699, -0.976], [1.766, 1.961, 0.518], [1.617, 3.178, -0.782], [2.26, 1.559, -1.162]]}

Bonds of each atom but hydrogen, with their lengths:
C1: C2 1.206, H9 1.061
C2: C1 1.206, C3 1.438
C3: C2 1.438, C4 1.510, C5 1.506, H10 1.081
C4: C3 1.510, C5 1.494, H11 1.080, H12 1.078
C5: C3 1.506, C4 1.494, S6 1.789, H13 1.081
S6: C5 1.789, C7 1.795, O8 1.484
C7: S6 1.795, H14 1.088, H15 1.086, H16 1.089
O8: S6 1.484

Double bond: S6=O8
Triple bond: C1#C2

Angles: C1–C2–C3 179°, C2–C3–C4 120°, C2–C3–C5 119°, C4–C3–C5 59°, C3–C4–C5 60°, C3–C5–C4 60°, C3–C5–S6 116°, C4–C5–S6 118°, C5–S6–C7 96°, C5–S6–O8 106°, C7–S6–O8 107°

# COCCC(=O)CS

{"atoms": ["C", "O", "C", "C", "C", "O", "C", "S", "H", "H", "H", "H", "H", "H", "H", "H", "H", "H"],
 "positions": [[-1.3, 2.659, -1.514], [-0.781, 1.349, -1.527], [-0.269, 0.99, -0.262], [0.275, -0.414, -0.373], [0.907, -0.897, 0.905], [1.105, -0.173, 1.856], [1.273, -2.364, 0.97], [-0.186, -3.322, 1.468], [-1.666, 2.874, -2.513], [-2.124, 2.75, -0.8], [-0.527, 3.386, -1.248], [-1.056, 1.034, 0.498], [0.52, 1.683, 0.045], [1.035, -0.457, -1.16], [-0.512, -1.11, -0.667], [1.55, -2.748, -0.011], [2.086, -2.514, 1.674], [-0.331, -2.728, 2.657]]}

Bonds of each atom but hydrogen, with their lengths:
C1: O2 1.409, H9 1.085, H10 1.094, H11 1.094
O2: C1 1.409, C3 1.411
C3: O2 1.411, C4 1.510, H12 1.095, H13 1.094
C4: C3 1.510, C5 1.505, H14 1.095, H15 1.091
C5: C4 1.505, O6 1.212, C7 1.513
O6: C5 1.212
C7: C5 1.513, S8 1.815, H16 1.089, H17 1.086
S8: C7 1.815, H18 1.337

Double bond: C5=O6

Angles: C1–O2–C3 111°, O2–C3–C4 108°, C3–C4–C5 113°, C4–C5–O6 123°, C4–C5–C7 117°, O6–C5–C7 120°, C5–C7–S8 109°